Conformers, computed (isolated molecules, atoms numbered as in the SMILES, hydrogens last, ±0.1 kcal/mol):

**OB(O)[C@H]1CC[C@H]([C@@H]2CO2)CC1**

| conformer | shape | ΔE (kcal/mol) |
| --- | --- | --- |
| 1 | H13-O1-B2-O3 0°; O1-B2-O3-H14 180°; O1-B2-C4-C5 -180°; C6-C7-C8-C9 142°; B2 on C4 equatorial; C8 on C7 equatorial | 0.00 |
| 2 | H13-O1-B2-O3 0°; O1-B2-O3-H14 180°; O1-B2-C4-C5 -13°; C6-C7-C8-C9 145°; B2 on C4 equatorial; C8 on C7 equatorial | 0.64 |
| 3 | H13-O1-B2-O3 -180°; O1-B2-O3-H14 -180°; O1-B2-C4-C5 179°; C6-C7-C8-C9 142°; B2 on C4 equatorial; C8 on C7 equatorial | 2.37 |

**CC(C)(C)c1cc(S(=O)(=O)N/C=N\O)ccc1O**

| conformer | shape | ΔE (kcal/mol) |
| --- | --- | --- |
| 1 | C1-C2-C5-C6 0°; C6-C7-S8-O9 164°; C7-S8-N11-C12 76°; S8-N11-C12-N13 -158°; C12-N13-O14-H31 -179° | 0.00 |
| 2 | C1-C2-C5-C6 0°; C6-C7-S8-O9 162°; C7-S8-N11-C12 77°; S8-N11-C12-N13 -159°; C12-N13-O14-H31 -179° | 0.00 |
| 3 | C1-C2-C5-C6 119°; C6-C7-S8-O9 -25°; C7-S8-N11-C12 77°; S8-N11-C12-N13 -160°; C12-N13-O14-H31 -179° | 0.10 |
| 4 | C1-C2-C5-C6 0°; C6-C7-S8-O9 -162°; C7-S8-N11-C12 75°; S8-N11-C12-N13 -159°; C12-N13-O14-H31 -179° | 0.11 |

**C#Cc1sc(S(=O)(=O)[C@@H]2C[C@@H]3CCNCCC[C@H]32)nc1/C=C/O**

| conformer | shape | ΔE (kcal/mol) |
| --- | --- | --- |
| 1 | S4-C5-S6-O7 -2°; C5-S6-C9-C10 -75°; N19-C20-C21-C22 1°; C21-C22-O23-H43 0° | 0.00 |
| 2 | S4-C5-S6-O7 0°; C5-S6-C9-C10 -70°; N19-C20-C21-C22 -4°; C21-C22-O23-H43 178° | 0.28 |
| 3 | S4-C5-S6-O7 2°; C5-S6-C9-C10 -73°; N19-C20-C21-C22 2°; C21-C22-O23-H43 0° | 0.37 |
| 4 | S4-C5-S6-O7 -135°; C5-S6-C9-C10 63°; N19-C20-C21-C22 -3°; C21-C22-O23-H43 178° | 0.57 |
| 5 | S4-C5-S6-O7 4°; C5-S6-C9-C10 -70°; N19-C20-C21-C22 3°; C21-C22-O23-H43 -178° | 0.67 |

**C#Cc1sc(S(=O)(=O)[C@@H]2C[C@@H]3CCNCCC[C@H]32)nc1/C=C\O**

| conformer | shape | ΔE (kcal/mol) |
| --- | --- | --- |
| 1 | S4-C5-S6-O7 9°; C5-S6-C9-C10 164°; N19-C20-C21-C22 1°; C21-C22-O23-H43 1°; hydrogen bond O23-H···N19 1.87 Å | 0.00 |
| 2 | S4-C5-S6-O7 -138°; C5-S6-C9-C10 62°; N19-C20-C21-C22 -2°; C21-C22-O23-H43 -1°; hydrogen bond O23-H···N19 1.87 Å | 0.79 |
| 3 | S4-C5-S6-O7 138°; C5-S6-C9-C10 165°; N19-C20-C21-C22 1°; C21-C22-O23-H43 1°; hydrogen bond O23-H···N19 1.87 Å | 1.30 |
| 4 | S4-C5-S6-O7 128°; C5-S6-C9-C10 -72°; N19-C20-C21-C22 0°; C21-C22-O23-H43 1°; hydrogen bond O23-H···N19 1.86 Å | 1.97 |
| 5 | S4-C5-S6-O7 -137°; C5-S6-C9-C10 -70°; N19-C20-C21-C22 -2°; C21-C22-O23-H43 -1°; hydrogen bond O23-H···N19 1.87 Å | 2.24 |

**C#Cc1sc(S(=O)(=O)[C@@H]2C[C@H]3CCNCCC[C@@H]32)nc1/C=C/O**

| conformer | shape | ΔE (kcal/mol) |
| --- | --- | --- |
| 1 | S4-C5-S6-O7 3°; C5-S6-C9-C10 -68°; N19-C20-C21-C22 -3°; C21-C22-O23-H43 179° | 0.00 |
| 2 | S4-C5-S6-O7 -21°; C5-S6-C9-C10 172°; N19-C20-C21-C22 3°; C21-C22-O23-H43 -178° | 0.58 |
| 3 | S4-C5-S6-O7 7°; C5-S6-C9-C10 -68°; N19-C20-C21-C22 -3°; C21-C22-O23-H43 0° | 1.25 |
| 4 | S4-C5-S6-O7 48°; C5-S6-C9-C10 -173°; N19-C20-C21-C22 0°; C21-C22-O23-H43 0° | 1.88 |
| 5 | S4-C5-S6-O7 139°; C5-S6-C9-C10 -73°; N19-C20-C21-C22 3°; C21-C22-O23-H43 -178° | 2.10 |

**CN(C)c1nnc(C(=O)[C@@H]2[C@H](/C=N/O)[C@@H]2C(=O)O)c(C#N)n1**

| conformer | shape | ΔE (kcal/mol) |
| --- | --- | --- |
| 1 | C1-N2-C4-N5 172°; N6-C7-C8-O9 -169°; C7-C8-C10-C11 145°; C10-C11-C12-N13 150°; C12-N13-O14-H32 178° | 0.00 |
| 2 | C1-N2-C4-N5 -171°; N6-C7-C8-O9 142°; C7-C8-C10-C11 -105°; C10-C11-C12-N13 28°; C12-N13-O14-H32 163°; hydrogen bond O14-H···N21 2.21 Å | 0.11 |
| 3 | C1-N2-C4-N5 -6°; N6-C7-C8-O9 178°; C7-C8-C10-C11 -136°; C10-C11-C12-N13 139°; C12-N13-O14-H32 -180° | 1.45 |
| 4 | C1-N2-C4-N5 -172°; N6-C7-C8-O9 -164°; C7-C8-C10-C11 150°; C10-C11-C12-N13 152°; C12-N13-O14-H32 179° | 2.04 |